**Vibrations of COC(=O)N[C@H]1CC[C@H]2[C@@](N)(OC[C@@]2(Cl)OC(F)(F)F)O1, C10H14ClF3N2O5, calculated (isolated molecules, harmonic)**

Vibrational wavenumbers, cm⁻¹: 30, 35, 49, 61, 82, 88, 93, 128, 139, 158, 171, 189, 211, 244, 261, 285, 305, 310, 327, 341, 358, 383, 414, 455, 479, 498, 510, 525, 545, 570, 588, 602, 630, 636, 694, 717, 737, 780, 795, 820, 827, 867, 881, 914, 962, 969, 982, 1025, 1049, 1050, 1069, 1077, 1102, 1108, 1122, 1162, 1184, 1190, 1215, 1225, 1237, 1239, 1241, 1252, 1265, 1271, 1280, 1286, 1322, 1341, 1346, 1384, 1392, 1412, 1418, 1434, 1478, 1484, 1497, 1502, 1512, 1512, 1554, 1646, 1807, 3028, 3067, 3067, 3071, 3072, 3103, 3125, 3133, 3150, 3153, 3179, 3521, 3622, 3623
Zero-point energy: 166.2 kcal/mol
Entropy at 298.15 K (vibrations below 60 cm^-1 counted as 60): 606.8 J/(mol K)
Rotational constants (GHz): 0.760, 0.125, 0.122